Computed geometry and vibrations (gas phase, Å, at the energy minimum)

F[C@H]1CCC[C@H](C2CC2)O1, C8H13FO:

23
F[C@H]1CCC[C@H](C2CC2)O1
F 0.887 -0.578 -2.483
C 1.245 0.516 -1.692
C 0.257 1.629 -1.962
C -1.116 1.275 -1.408
C -0.977 0.867 0.053
C 0.035 -0.256 0.197
C 0.297 -0.624 1.621
C 0.828 -1.988 1.936
C -0.598 -1.644 2.264
O 1.301 0.126 -0.372
H 2.263 0.780 -1.973
H 0.639 2.528 -1.474
H 0.226 1.816 -3.035
H -1.536 0.446 -1.981
H -1.796 2.119 -1.514
H -0.637 1.719 0.650
H -1.931 0.535 0.465
H -0.324 -1.141 -0.340
H 0.639 0.194 2.242
H 1.526 -2.082 2.752
H 1.009 -2.649 1.101
H -1.374 -2.082 1.652
H -0.864 -1.505 3.300

Frequencies (harmonic, cm-1): 73, 92, 152, 169, 240, 290, 369, 408, 442, 461, 516, 559, 717, 775, 817, 834, 864, 891, 900, 915, 953, 969, 992, 1020, 1053, 1065, 1076, 1094, 1129, 1134, 1174, 1197, 1202, 1224, 1237, 1253, 1290, 1319, 1357, 1366, 1392, 1392, 1397, 1424, 1460, 1476, 1478, 1487, 1505, 1523, 3012, 3032, 3048, 3051, 3089, 3098, 3107, 3110, 3144, 3151, 3166, 3231, 3245
Zero-point energy: 530.0 kJ/mol
Entropy at 298.15 K (vibrations below 60 cm^-1 counted as 60): 393.2 J/(mol K)
Rotational constants (GHz): 2.495, 0.910, 0.766

C#C[C@H]1CCN(CC)[C@H](C(=O)n2cnc(Cc3ncccn3)n2)C1, C17H20N6O:

44
C#C[C@H]1CCN(CC)[C@H](C(=O)n2cnc(Cc3ncccn3)n2)C1
C 0.914 4.711 0.791
C 1.131 3.672 0.218
C 1.409 2.400 -0.445
C 2.901 2.061 -0.414
C 3.158 0.730 -1.097
N 2.362 -0.337 -0.493
C 2.677 -1.656 -1.034
C 4.034 -2.164 -0.576
C 0.936 -0.082 -0.450
C 0.249 -0.134 -1.812
O 0.772 0.036 -2.884
N -1.142 -0.400 -1.769
C -2.013 -0.419 -2.814
N -3.223 -0.671 -2.393
C -3.057 -0.806 -1.033
C -4.195 -1.106 -0.116
C -3.766 -1.058 1.321
N -3.417 -2.215 1.888
C -2.996 -2.147 3.152
C -2.922 -0.950 3.846
C -3.325 0.187 3.162
N -3.750 0.146 1.900
N -1.823 -0.650 -0.613
C 0.632 1.262 0.219
H 0.720 5.629 1.287
H 1.096 2.485 -1.492
H 3.224 2.012 0.628
H 3.475 2.845 -0.907
H 2.962 0.818 -2.173
H 4.207 0.467 -0.975
H 2.626 -1.660 -2.131
H 1.907 -2.342 -0.675
H 4.099 -2.143 0.510
H 4.177 -3.190 -0.915
H 4.850 -1.570 -0.982
H 0.472 -0.862 0.155
H -1.695 -0.241 -3.826
H -4.979 -0.372 -0.293
H -4.583 -2.096 -0.349
H -2.714 -3.084 3.614
H -2.578 -0.906 4.868
H -3.311 1.161 3.634
H -0.441 1.452 0.202
H 0.940 1.189 1.263

Frequencies (harmonic, cm-1): 9, 22, 30, 36, 53, 56, 72, 97, 114, 119, 131, 139, 185, 207, 234, 260, 270, 274, 306, 324, 356, 357, 358, 373, 404, 455, 467, 499, 517, 530, 538, 592, 632, 640, 648, 648, 649, 701, 726, 751, 770, 803, 808, 816, 834, 841, 885, 906, 929, 938, 950, 959, 971, 1000, 1003, 1008, 1011, 1024, 1050, 1068, 1073, 1096, 1102, 1112, 1115, 1141, 1152, 1178, 1186, 1187, 1212, 1220, 1244, 1253, 1273, 1288, 1291, 1312, 1314, 1319, 1328, 1338, 1349, 1372, 1379, 1398, 1401, 1407, 1416, 1424, 1434, 1462, 1472, 1479, 1482, 1496, 1500, 1500, 1505, 1514, 1522, 1577, 1614, 1624, 1789, 2172, 2978, 2999, 3018, 3047, 3048, 3056, 3060, 3077, 3080, 3098, 3103, 3116, 3123, 3130, 3131, 3176, 3180, 3221, 3282, 3464
Zero-point energy: 943.6 kJ/mol
Entropy at 298.15 K (vibrations below 60 cm^-1 counted as 60): 648.2 J/(mol K)
Rotational constants (GHz): 0.309, 0.154, 0.142